Reaction energies, calculated (gas phase, 298.15 K, ±0.03 eV):

{"reaction": "CCC1CC1c1ccc(F)cc1 → C=CC1CC1c1ccc(F)cc1 + [H][H]", "type": "reverse of the hydrogenation of the C=C bond", "delta_h_ev": 1.308, "gibbs_energy_of_reaction_ev": 0.937}
{"reaction": "Fc1ccc(C2CC2C2CC=CCC2)cc1 → C=CC1CC1c1ccc(F)cc1 + C=CC=C", "type": "reverse of the Diels-Alder reaction with 1,3-butadiene", "delta_h_ev": 1.740, "gibbs_energy_of_reaction_ev": 1.092}
{"reaction": "CC(Br)C1CC1c1ccc([N+](=O)[O-])cc1 → C=CC1CC1c1ccc([N+](=O)[O-])cc1 + Br", "type": "reverse of the addition of hydrogen bromide to the C=C bond", "delta_h_ev": 0.867, "gibbs_energy_of_reaction_ev": 0.377}
{"reaction": "C=CC1CC1c1ccc([N+](=O)[O-])cc1[N+](=O)[O-] + O → C=CC1CC1c1ccc([N+](=O)[O-])cc1 + O[N+](=O)[O-]", "type": "reverse of the nitration of the aromatic ring with nitric acid", "delta_h_ev": 1.130, "gibbs_energy_of_reaction_ev": 1.037}
{"reaction": "CCC1CC1c1ccccc1 → C=CC1CC1c1ccccc1 + [H][H]", "type": "reverse of the hydrogenation of the C=C bond", "delta_h_ev": 1.310, "gibbs_energy_of_reaction_ev": 0.930}
{"reaction": "OCCC1CC1c1ccccc1 → C=CC1CC1c1ccccc1 + O", "type": "reverse of the addition of water to the C=C bond", "delta_h_ev": 0.335, "gibbs_energy_of_reaction_ev": -0.148}
{"reaction": "C=CC1CC1c1ccc([N+](=O)[O-])s1 + O → C=CC1CC1c1cccs1 + O[N+](=O)[O-]", "type": "reverse of the nitration of the aromatic ring with nitric acid", "delta_h_ev": 1.163, "gibbs_energy_of_reaction_ev": 1.115}
{"reaction": "C=CCCCc1cccs1 → C=CC1CC1c1cccs1 + [H][H]", "type": "reverse of the opening of the three-membered ring with hydrogen", "delta_h_ev": 1.492, "gibbs_energy_of_reaction_ev": 1.144}